# Conformers (calculated, isolated molecules, atoms numbered as in the SMILES, hydrogens last, ±0.4 kJ/mol)

## CC(C)[C@@H]1CCCN1[Si](C)(C)CS[C@@]1(N(C)C)CC[C@@H]2NCC[C@@H]21

conformer: shape, energy above the lowest (kJ/mol)
1: C1-C2-C4-C5 54°; C7-N8-Si9-C10 72°; N8-Si9-C12-S13 -76°; Si9-C12-S13-C14 -171°; C12-S13-C14-N15 -91°, 0.0
2: C1-C2-C4-C5 55°; C7-N8-Si9-C10 -36°; N8-Si9-C12-S13 60°; Si9-C12-S13-C14 167°; C12-S13-C14-N15 -92°, 0.4
3: C1-C2-C4-C5 -61°; C7-N8-Si9-C10 -177°; N8-Si9-C12-S13 178°; Si9-C12-S13-C14 171°; C12-S13-C14-N15 -92°, 1.8
4: C1-C2-C4-C5 65°; C7-N8-Si9-C10 -176°; N8-Si9-C12-S13 -170°; Si9-C12-S13-C14 -164°; C12-S13-C14-N15 92°, 4.4
5: C1-C2-C4-C5 165°; C7-N8-Si9-C10 90°; N8-Si9-C12-S13 -178°; Si9-C12-S13-C14 172°; C12-S13-C14-N15 -91°, 6.3

## CC(C)[C@@H]1CCCN1[Si](C)(C)CS[C@@]1(N(C)C)CC[C@H]2NCC[C@@H]21

1: C1-C2-C4-C5 64°; C7-N8-Si9-C10 -56°; N8-Si9-C12-S13 -174°; Si9-C12-S13-C14 -161°; C12-S13-C14-N15 90°, 0.0
2: C1-C2-C4-C5 65°; C7-N8-Si9-C10 53°; N8-Si9-C12-S13 170°; Si9-C12-S13-C14 165°; C12-S13-C14-N15 -173°, 7.8
3: C1-C2-C4-C5 54°; C7-N8-Si9-C10 175°; N8-Si9-C12-S13 53°; Si9-C12-S13-C14 -179°; C12-S13-C14-N15 -52°, 11.5
4: C1-C2-C4-C5 -60°; C7-N8-Si9-C10 177°; N8-Si9-C12-S13 177°; Si9-C12-S13-C14 133°; C12-S13-C14-N15 82°, 15.5
5: C1-C2-C4-C5 -67°; C7-N8-Si9-C10 51°; N8-Si9-C12-S13 -174°; Si9-C12-S13-C14 -165°; C12-S13-C14-N15 -67°, 18.4

## CC(C)[C@@H]1CCCN[C@@H](O)[C@@H]1NC(=O)Nc1ccccc1

1: C1-C2-C4-C5 -67°; N8-C9-O10-H38 157°; C9-C11-N12-C13 79°; C11-N12-C13-O14 -12°; N12-C13-N15-C16 -13°; hydrogen bond O10-H···O14 1.83 Å, 0.0
2: C1-C2-C4-C5 -178°; N8-C9-O10-H38 154°; C9-C11-N12-C13 79°; C11-N12-C13-O14 -6°; N12-C13-N15-C16 -13°; hydrogen bond O10-H···O14 1.84 Å, 5.8
3: C1-C2-C4-C5 -162°; N8-C9-O10-H38 -177°; C9-C11-N12-C13 102°; C11-N12-C13-O14 13°; N12-C13-N15-C16 -179°, 9.4
4: C1-C2-C4-C5 -160°; N8-C9-O10-H38 -178°; C9-C11-N12-C13 101°; C11-N12-C13-O14 12°; N12-C13-N15-C16 -175°, 9.5
5: C1-C2-C4-C5 -176°; N8-C9-O10-H38 169°; C9-C11-N12-C13 154°; C11-N12-C13-O14 -14°; N12-C13-N15-C16 179°, 13.1

## CC(C)[C@@H]1CCCN[C@H](O)[C@@H]1NC(=O)Nc1ccccc1

1: C1-C2-C4-C5 -49°; N8-C9-O10-H38 -68°; C9-C11-N12-C13 133°; C11-N12-C13-O14 -1°; N12-C13-N15-C16 5°, 0.0
2: C1-C2-C4-C5 70°; N8-C9-O10-H38 -117°; C9-C11-N12-C13 85°; C11-N12-C13-O14 6°; N12-C13-N15-C16 172°; hydrogen bond O10-H···O14 1.98 Å, 3.9
3: C1-C2-C4-C5 -169°; N8-C9-O10-H38 -38°; C9-C11-N12-C13 157°; C11-N12-C13-O14 -8°; N12-C13-N15-C16 -178°, 5.1
4: C1-C2-C4-C5 -49°; N8-C9-O10-H38 55°; C9-C11-N12-C13 155°; C11-N12-C13-O14 -7°; N12-C13-N15-C16 177°, 13.3
5: C1-C2-C4-C5 180°; N8-C9-O10-H38 71°; C9-C11-N12-C13 80°; C11-N12-C13-O14 10°; N12-C13-N15-C16 -178°, 18.0

## CC(C)[C@@H]1CCCN[C@@H]1Cc1ncc(/N=N/c2ccccn2)s1

1: C1-C2-C4-C5 -58°; N8-C9-C10-C11 171°; C9-C10-C11-N12 114°; C13-C14-N15-N16 179°; N15-N16-C17-C18 8°; C2 on C4 axial; C10 on C9 equatorial, 0.0
2: C1-C2-C4-C5 85°; N8-C9-C10-C11 67°; C9-C10-C11-N12 73°; C13-C14-N15-N16 -179°; N15-N16-C17-C18 1°; C2 on C4 axial; C10 on C9 equatorial, 4.9
3: C1-C2-C4-C5 -67°; N8-C9-C10-C11 67°; C9-C10-C11-N12 63°; C13-C14-N15-N16 -1°; N15-N16-C17-C18 1°; C2 on C4 axial; C10 on C9 equatorial, 10.2
4: C1-C2-C4-C5 -68°; N8-C9-C10-C11 179°; C9-C10-C11-N12 117°; C13-C14-N15-N16 -5°; N15-N16-C17-C18 161°; C2 on C4 axial; C10 on C9 equatorial, 15.7
5: C1-C2-C4-C5 47°; N8-C9-C10-C11 55°; C9-C10-C11-N12 74°; C13-C14-N15-N16 0°; N15-N16-C17-C18 167°; C2 on C4 equatorial; C10 on C9 axial, 19.7

## CC(C)[C@@H]1CCCN[C@@H]1Cc1ncc(/N=N\c2ccccn2)s1

1: C1-C2-C4-C5 174°; N8-C9-C10-C11 67°; C9-C10-C11-N12 128°; C13-C14-N15-N16 177°; N15-N16-C17-C18 -99°; C2 on C4 equatorial; C10 on C9 axial, 0.0
2: C1-C2-C4-C5 -60°; N8-C9-C10-C11 59°; C9-C10-C11-N12 74°; C13-C14-N15-N16 -33°; N15-N16-C17-C18 122°; C2 on C4 equatorial; C10 on C9 axial, 10.4
3: C1-C2-C4-C5 178°; N8-C9-C10-C11 44°; C9-C10-C11-N12 -110°; C13-C14-N15-N16 42°; N15-N16-C17-C18 74°; C2 on C4 equatorial; C10 on C9 axial, 16.1
4: C1-C2-C4-C5 34°; N8-C9-C10-C11 59°; C9-C10-C11-N12 -81°; C13-C14-N15-N16 -36°; N15-N16-C17-C18 -79°; C2 on C4 equatorial; C10 on C9 axial, 20.0